Isomers (computed, gas phase, 298.15 K):

**C9H13N3O2S2 (±3 kJ/mol)**

isomer: ΔH relative to the lowest isomer listed (kJ/mol)
O=CCOc1ncnn1CS[C@H]1CCCS1: 59
O=S(=O)(NC1CCSCC1)c1cnccn1: 16
CS(=O)(=O)c1ncc2c(n1)CCC[C@H](N)S2: 0
O/N=C/N(c1ccno1)C1SCCCCS1: 301
O=S(=O)(N[C@H]1CCCCS1)c1ncccn1: 11

**C16H19N3O5 (±1.4 kJ/mol)**

C#C[C@]1(NC(=O)CO)CCc2nc(O[C@@H]3COCCCO3)ncc21: 3
C#C[C@]1(NC(=O)CO)CCc2nc(O[C@H]3COCCCO3)ncc21: 0

**C12H15N7O (±1.3 kJ/mol)**

C[C@H](/C=C/c1ccnnc1)N(N)COc1cnncn1: 0
C[C@H](/C=C\c1ccnnc1)N(N)COc1cnncn1: 13